## Enthalpies of isomers (computed, gas phase, 298.15 K)

### C13H24F3NO2S (±0.3 kcal/mol)

isomer: enthalpy above the lowest of these (kcal/mol)
CC[C@@]1(C)[C@H]([C@@H](O)[C@@H](C)CC(F)(F)F)[C@H](S)N[C@@H]1CO: 0.0
CC[C@@]1(C)[C@H]([C@@H](O)[C@@H](C)CC(F)(F)F)[C@@H](S)N[C@@H]1CO: 0.1
CC[C@@]1(C)[C@@H]([C@H](O)[C@H](C)CC(F)(F)F)[C@H](S)N[C@H]1CO: 0.2
CC[C@@]1(C)[C@H]([C@@H](O)[C@@H](C)CC(F)(F)F)[C@@H](S)N[C@H]1CO: 0.8

### C12H11F3O2 (±0.3 kcal/mol)

FC(F)(F)O/C=C(\Oc1ccccc1)C1CC1: 0.0
FC(F)(F)O/C=C(/Oc1ccccc1)C1CC1: 1.7

### C9H18OSi (±0.2 kcal/mol)

C=CO[C@@H](/C=C/C)[Si](C)(C)C: 0.0
C=CO[C@@H](/C=C\C)[Si](C)(C)C: 0.3

### C11H20 (±0.5 kcal/mol)

CC(C)[C@@H]1C[C@H]2CCC[C@@H]1C2: 0.0
C[C@@H]1CC[C@H]2CCC[C@H]2CC1: 2.0
C[C@@H]1CCC[C@@H]2CCC[C@@H]2C1: 2.3
C1CCC[C@H]2CCC[C@H]2CC1: 8.5
CC[C@@H]1CCC=C1C(C)(C)C: 12.9
C=C[C@@H]1CCCC[C@H]1C(C)C: 13.2
CC(C)(C)[C@@]12CCCC[C@@H]1C2: 20.1
CC(C)[C@@H]1CC[C@H](C2CC2)C1: 23.3
C=C(/C=C/C(C)C)C(C)(C)C: 25.9
CC(C)[C@@H]1C=C(C(C)(C)C)C1: 30.9
CC(C)(C)C#CCC(C)(C)C: 33.2
C(CCC1CC1)CCC1CC1: 48.3

### C8H9NO2S (±0.2 kcal/mol)

O=C1N[C@@H](c2cccs2)[C@@H]1CO: 0.0
O=C1N[C@@H](c2cccs2)[C@H]1CO: 1.3

### C13H10O4 (±0.7 kcal/mol)

CC(=O)Oc1cccc2ccc(C(=O)O)cc12: 0.0
CC(=O)Oc1ccc2cccc(C(=O)O)c2c1: 2.2
COC(=O)c1cccc2cc(C(=O)O)ccc12: 2.3
COC(=O)c1ccc2cccc(C(=O)O)c2c1: 2.3
COC(=O)c1cccc2ccc(C(=O)O)cc12: 2.4
O=C(CC(=O)c1ccco1)Oc1ccccc1: 42.9

### C6H8F2O3S (±0.2 kcal/mol)

CS(=O)(=O)/C=C/C(=O)CC(F)F: 0.0
CS(=O)(=O)/C=C\C(=O)CC(F)F: 1.9

### C9H7NO3 (±0.6 kcal/mol)

N#Cc1cccc(C(=O)OCO)c1: 0.0
Nc1ccc(C(=O)C(=O)C=O)cc1: 21.5
O=C(C(=O)[C@@H]1CO1)c1ccncc1: 49.4
C#CN(Oc1ccccc1)C(=O)O: 81.9